Acidities (computed, gas phase, 298.15 K, from a machine-learned potential, ±1.9 kJ/mol)

nitrocyclopentane (O=[N+]([O-])C1CCCC1)

ion formed	atom	deprotonation enthalpy (kJ/mol)
O=[N+]([O-])[C-]1CCCC1	C	1487.2

OB(O)C1CCC(F)C1

ion formed	atom	deprotonation enthalpy (kJ/mol)
[O-]B(O)C1CCC(F)C1	O	1482.0

dihydroxyborylcyclopentane (OB(O)C1CCCC1)

ion formed	atom	deprotonation enthalpy (kJ/mol)
[O-]B(O)C1CCCC1	O	1492.9

OC1CCC(C2CC2)C1

ion formed	atom	deprotonation enthalpy (kJ/mol)
[O-]C1CCC(C2CC2)C1	O	1558.6

OC1CCC(F)C1

ion formed	atom	deprotonation enthalpy (kJ/mol)
[O-]C1CCC(F)C1	O	1549.0

OCC1CCC(S)C1

ion formed	atom	deprotonation enthalpy (kJ/mol)
OCC1CCC([S-])C1	S	1461.2

OCCC1CCC(S)C1

ion formed	atom	deprotonation enthalpy (kJ/mol)
OCCC1CCC([S-])C1	S	1458.3
[O-]CCC1CCC(S)C1	O	1554.6

(2-hydroxyethyl)cyclopentane (OCCC1CCCC1)

ion formed	atom	deprotonation enthalpy (kJ/mol)
[O-]CCC1CCCC1	O	1570.0